**Computed geometry (isolated molecules, Å, at the energy minimum)**

37
C11H23N3
C -1.34 -1.25 -1.70
H -1.85 1.33 -1.48
H -4.25 -0.85 0.11
H 1.22 2.60 0.72
H -1.85 0.88 2.09
H -3.23 -0.21 2.09
C 2.23 2.19 0.72
H 3.70 -0.88 0.11
H -1.67 -0.79 -2.65
H 4.28 0.72 -0.32
N 1.19 -1.47 1.26
C -2.31 0.04 1.57
H -1.62 -0.81 1.62
H -0.91 1.58 0.01
H 2.83 2.76 0.01
H 1.86 0.14 2.37
H 2.07 -1.95 1.19
C 3.65 0.18 0.38
C 2.21 0.70 0.35
H 0.40 0.42 1.47
H -0.68 -2.07 -1.95
C 0.56 0.16 -1.59
C -2.56 -1.74 -0.94
H 2.44 0.90 -1.81
C -3.41 -0.54 -0.51
C -1.49 0.85 -0.55
H -3.15 -2.41 -1.57
N -0.60 -0.28 -0.90
H 4.08 0.30 1.38
H 2.66 2.33 1.71
H 0.66 -1.63 0.41
C 1.38 -0.04 1.41
H 0.47 0.17 -2.68
N -2.64 0.46 0.21
H -2.24 -2.31 -0.06
H -3.82 -0.06 -1.41
C 1.72 0.57 -1.07
SMILES: CN1CCCN(/C=C\C(C)(C)CN)C1